Computed conformers (gas phase, atoms numbered as in the SMILES, hydrogens last, from a machine-learned potential, ±0.1 kcal/mol)

c1nnc2c(n1)[C@@H]1CC[C@@H]1C2

conformer: shape; ΔE (kcal/mol)
- 1: differs in other angles; 0.00
- 2: differs in other angles; 1.74

CO[C@@](O)(CF)C(=O)O

conformer: shape | ΔE (kcal/mol)
- 1: C1-O2-C3-O4 58°; O2-C3-O4-H13 -118°; O2-C3-C5-F6 170°; O2-C3-C7-O8 119°; C3-C7-O9-H16 -180°; hydrogen bond O4-H···O8 2.03 Å | 0.00
- 2: C1-O2-C3-O4 -61°; O2-C3-O4-H13 -112°; O2-C3-C5-F6 48°; O2-C3-C7-O8 134°; C3-C7-O9-H16 6°; hydrogen bond O4-H···O8 2.05 Å | 0.93
- 3: C1-O2-C3-O4 -55°; O2-C3-O4-H13 -94°; O2-C3-C5-F6 166°; O2-C3-C7-O8 107°; C3-C7-O9-H16 179°; hydrogen bond O4-H···O8 2.08 Å | 1.88
- 4: C1-O2-C3-O4 62°; O2-C3-O4-H13 -127°; O2-C3-C5-F6 60°; O2-C3-C7-O8 132°; C3-C7-O9-H16 -178°; hydrogen bond O4-H···O8 2.01 Å | 2.20
- 5: C1-O2-C3-O4 -60°; O2-C3-O4-H13 -81°; O2-C3-C5-F6 -76°; O2-C3-C7-O8 100°; C3-C7-O9-H16 178°; hydrogen bond O4-H···O8 2.16 Å | 3.26

COC(Cc1cccs1)(OC)S(C)(=O)=O

- 1: C1-O2-C3-C4 -171°; O2-C3-C4-C5 -177°; C3-C4-C5-C6 108°; O2-C3-O10-C11 -58°; O2-C3-S12-C13 -162° | 0.00
- 2: C1-O2-C3-C4 164°; O2-C3-C4-C5 54°; C3-C4-C5-C6 -70°; O2-C3-O10-C11 -176°; O2-C3-S12-C13 -34° | 1.30
- 3: C1-O2-C3-C4 64°; O2-C3-C4-C5 53°; C3-C4-C5-C6 73°; O2-C3-O10-C11 36°; O2-C3-S12-C13 -157° | 1.86
- 4: C1-O2-C3-C4 64°; O2-C3-C4-C5 -72°; C3-C4-C5-C6 127°; O2-C3-O10-C11 -51°; O2-C3-S12-C13 30° | 2.40
- 5: C1-O2-C3-C4 -180°; O2-C3-C4-C5 59°; C3-C4-C5-C6 100°; O2-C3-O10-C11 62°; O2-C3-S12-C13 93° | 2.41

C#Cn1ncc(SC)c1S

- 1: C5-C6-S7-C8 -95°; C6-C9-S10-H16 7° | 0.00
- 2: C5-C6-S7-C8 98°; C6-C9-S10-H16 173° | 0.86

COC[C@@H](F)CC(C)(C)C

- 1: C1-O2-C3-C4 179°; O2-C3-C4-F5 172°; C3-C4-C6-C7 169°; C4-C6-C7-C8 -178° | 0.00
- 2: C1-O2-C3-C4 -174°; O2-C3-C4-F5 68°; C3-C4-C6-C7 171°; C4-C6-C7-C8 -177° | 0.81
- 3: C1-O2-C3-C4 76°; O2-C3-C4-F5 -78°; C3-C4-C6-C7 168°; C4-C6-C7-C8 63° | 0.84
- 4: C1-O2-C3-C4 -83°; O2-C3-C4-F5 68°; C3-C4-C6-C7 174°; C4-C6-C7-C8 68° | 1.11
- 5: C1-O2-C3-C4 177°; O2-C3-C4-F5 -76°; C3-C4-C6-C7 68°; C4-C6-C7-C8 166° | 1.57

COCNc1ccccc1

- 1: C1-O2-C3-N4 61°; O2-C3-N4-C5 60°; C3-N4-C5-C6 8° | 0.00
- 2: C1-O2-C3-N4 -64°; O2-C3-N4-C5 -82°; C3-N4-C5-C6 23° | 0.01
- 3: C1-O2-C3-N4 -177°; O2-C3-N4-C5 67°; C3-N4-C5-C6 11° | 0.85
- 4: C1-O2-C3-N4 -70°; O2-C3-N4-C5 83°; C3-N4-C5-C6 -143° | 0.89